# Computed binding of pairs of molecules (isolated molecules, best geometry found, against the relaxed molecules far apart, from a machine-learned potential, ±0.4 kJ/mol)

pair	energy gained on contact (kJ/mol)	closest contact
hydrogen sulfide, S with methane, C	2.9	H···H 2.52 Å
CO[C@@](C)(O)S with bromomethane, CBr	19.6	H···Br 2.52 Å
C=C=CCN with acetonitrile, CC#N	17.4	N···H 2.62 Å